# Tautomers, calculated (isolated molecules, 298.15 K, ±0.4 kcal/mol)

tautomer A: tautomer B | ΔH (A to B) (kcal/mol) | ΔG (A to B) (kcal/mol) | B at equilibrium (%)
NCCOC(O)C(=O)O: NCCOC(=O)C(O)O | -1.1 | -1.8 | 95
NCCOC(O)=C(O)O: NCCOC(=O)C(O)O | -26.1 | -25.5 | >99
[O-][N+](O)=CCC(CBr)c1ccccc1: O=[N+]([O-])CCC(CBr)c1ccccc1 | -11.3 | -11.1 | >99
CS(=O)(=O)c1cc(C#N)[nH]n1: CS(=O)(=O)c1cc(C#N)n[nH]1 | -1.3 | -1.3 | 89
CC(C=O)C1CC1: CC(=CO)C1CC1 | 6.5 | 7.0 | <1
OC1=C(S)CC(S)O1: O=C1OC(S)CC1S | -19.3 | -19.4 | >99
OC1OC(S)CC1=S: O=C1OC(S)CC1S | -22.9 | -23.5 | >99
OC1OC(S)C=C1S: O=C1OC(S)CC1S | -20.4 | -20.1 | >99
CC(C)CN=C(O)NCBr: CC(C)CNC(=O)NCBr | -16.8 | -16.9 | >99
CC(C)CNC(O)=NCBr: CC(C)CNC(=O)NCBr | -13.9 | -13.8 | >99
C=CC=C(C(O)=C(C)C)S(C)=O: C=CC=C(C(=O)C(C)C)S(C)=O | -4.3 | -4.4 | >99
OC=C1C=C1c1cccs1: O=CC1C=C1c1cccs1 | -19.3 | -18.9 | >99